# Computed conformers of CSc1nscc1CN[C@H]1SC[C@@H]2CCCCC[C@H]2S1 (isolated molecules, atoms numbered as in the SMILES, hydrogens last, ±0.004 eV)

conformer: shape | relative energy (eV)
- 1: C1-S2-C3-N4 -11°; C6-C7-C8-N9 -118°; C7-C8-N9-C10 65°; C8-N9-C10-S11 59° | 0.000
- 2: C1-S2-C3-N4 0°; C6-C7-C8-N9 -15°; C7-C8-N9-C10 174°; C8-N9-C10-S11 63° | 0.005
- 3: C1-S2-C3-N4 -7°; C6-C7-C8-N9 107°; C7-C8-N9-C10 -57°; C8-N9-C10-S11 -52°; N9 on C10 equatorial; C14 on C13 equatorial; C18 on C19 equatorial | 0.052
- 4: C1-S2-C3-N4 1°; C6-C7-C8-N9 -102°; C7-C8-N9-C10 -175°; C8-N9-C10-S11 -65° | 0.071
- 5: C1-S2-C3-N4 -1°; C6-C7-C8-N9 17°; C7-C8-N9-C10 -176°; C8-N9-C10-S11 76° | 0.099